Conformers of CN[C@H]1C[C@@H](C#CCOC(=O)c2ccc(N)cn2)N[C@@H](OC)C1 (computed, isolated molecules, atoms numbered as in the SMILES, hydrogens last, machine-learned potential, ±0.004 eV):

conformer: shape | ΔE (eV)
- 1: C1-N2-C3-C4 62°; C7-C8-O9-C10 78°; C8-O9-C10-O11 2°; O9-C10-C12-C13 180°; C14-C15-N16-H36 160°; N2 on C3 equatorial; C6 on C5 equatorial; O21 on C20 equatorial | 0.000
- 2: C1-N2-C3-C4 173°; C7-C8-O9-C10 79°; C8-O9-C10-O11 4°; O9-C10-C12-C13 9°; C14-C15-N16-H36 -159°; N2 on C3 equatorial; C6 on C5 equatorial; O21 on C20 equatorial | 0.042
- 3: C1-N2-C3-C4 61°; C7-C8-O9-C10 -76°; C8-O9-C10-O11 -3°; O9-C10-C12-C13 -1°; C14-C15-N16-H36 -159°; N2 on C3 equatorial; C6 on C5 equatorial; O21 on C20 equatorial | 0.047
- 4: C1-N2-C3-C4 64°; C7-C8-O9-C10 -175°; C8-O9-C10-O11 0°; O9-C10-C12-C13 -177°; C14-C15-N16-H36 160°; N2 on C3 equatorial; C6 on C5 equatorial; O21 on C20 equatorial | 0.063
- 5: C1-N2-C3-C4 168°; C7-C8-O9-C10 82°; C8-O9-C10-O11 3°; O9-C10-C12-C13 180°; C14-C15-N16-H36 -159°; N2 on C3 equatorial; C6 on C5 equatorial; O21 on C20 equatorial | 0.068